Geometry and vibrations, computed (isolated molecules, Å, at the energy minimum)

CS(=O)(=O)[C@@H]1N[C@@H]1C1CCC1, C7H13NO2S

24
C7H13NO2S
C 3.56 -0.91 -0.69
S 1.93 -0.25 -0.81
O 1.18 -1.10 -1.70
O 2.03 1.15 -1.07
C 1.30 -0.49 0.83
N 0.47 -1.66 1.11
C -0.15 -0.32 1.10
C -1.15 0.09 0.07
C -1.40 1.61 -0.12
C -2.90 1.28 -0.30
C -2.65 -0.06 0.42
H 4.14 -0.31 0.00
H 3.98 -0.86 -1.69
H 3.49 -1.95 -0.36
H 2.03 -0.22 1.58
H 0.26 -2.11 0.22
H -0.37 0.03 2.10
H -0.93 -0.37 -0.89
H -1.23 2.14 0.81
H -0.86 2.11 -0.92
H -3.62 1.97 0.13
H -3.14 1.13 -1.35
H -2.80 0.04 1.49
H -3.17 -0.95 0.06

Frequencies (harmonic, cm-1): 40, 50, 98, 140, 159, 207, 223, 245, 310, 336, 379, 443, 449, 512, 577, 630, 708, 773, 784, 797, 865, 880, 917, 938, 964, 973, 975, 988, 1043, 1051, 1104, 1106, 1147, 1175, 1198, 1210, 1232, 1259, 1266, 1271, 1285, 1292, 1300, 1336, 1354, 1359, 1379, 1462, 1463, 1468, 1484, 1492, 1520, 3053, 3056, 3061, 3072, 3100, 3119, 3128, 3131, 3140, 3159, 3168, 3175, 3456
Zero-point energy: 529 kJ/mol
Entropy at 298.15 K (vibrations below 60 cm^-1 counted as 60): 439.3 J/(mol K)
Rotational constants (GHz): 2.000, 0.630, 0.560

CS(=O)(=O)[C@@H]1N[C@H]1C1CCC1, C7H13NO2S

24
C7H13NO2S
C 3.73 0.95 0.91
S 2.16 1.45 0.28
O 1.63 2.46 1.14
O 2.30 1.70 -1.13
C 1.17 -0.00 0.45
N 1.23 -1.01 -0.61
C 0.05 -0.15 -0.50
C -1.23 -0.78 -0.06
C -2.23 -1.25 -1.14
C -3.38 -0.76 -0.24
C -2.35 0.14 0.49
H 4.09 0.11 0.33
H 3.62 0.69 1.96
H 4.39 1.80 0.79
H 1.09 -0.35 1.47
H 1.82 -0.66 -1.36
H -0.04 0.64 -1.25
H -1.02 -1.59 0.64
H -2.21 -2.30 -1.43
H -2.14 -0.64 -2.04
H -4.23 -0.28 -0.71
H -3.73 -1.55 0.42
H -2.42 0.25 1.57
H -2.29 1.13 0.03

Frequencies (harmonic, cm-1): 39, 66, 88, 111, 153, 195, 229, 247, 296, 327, 401, 420, 450, 519, 534, 635, 747, 782, 788, 797, 878, 904, 915, 938, 959, 974, 981, 986, 1040, 1051, 1076, 1117, 1149, 1174, 1182, 1208, 1231, 1259, 1260, 1267, 1283, 1284, 1288, 1308, 1349, 1355, 1380, 1461, 1463, 1484, 1485, 1492, 1520, 3057, 3060, 3061, 3068, 3071, 3120, 3125, 3137, 3144, 3168, 3170, 3174, 3478
Zero-point energy: 528 kJ/mol
Entropy at 298.15 K (vibrations below 60 cm^-1 counted as 60): 443.5 J/(mol K)
Rotational constants (GHz): 2.393, 0.489, 0.457

CO[C@@H](CO)C[C@@H]1CO1, C6H12O3

21
C6H12O3
C -1.59 -1.46 -0.53
O -1.34 -0.46 0.45
C -0.53 0.61 -0.03
C -1.22 1.89 0.39
O -2.54 1.96 -0.09
C 0.88 0.52 0.53
C 1.52 -0.80 0.24
C 2.91 -0.91 -0.19
O 1.85 -1.04 -1.14
H -2.16 -1.06 -1.36
H -0.66 -1.89 -0.92
H -2.16 -2.24 -0.04
H -0.50 0.57 -1.13
H -0.68 2.75 -0.01
H -1.20 1.96 1.49
H -2.96 1.14 0.20
H 0.84 0.65 1.61
H 1.48 1.32 0.11
H 1.08 -1.66 0.73
H 3.47 -1.82 -0.00
H 3.50 -0.01 -0.30

Frequencies (harmonic, cm-1): 62, 77, 103, 144, 148, 183, 242, 301, 341, 358, 443, 464, 504, 599, 790, 821, 872, 904, 958, 1013, 1080, 1086, 1096, 1115, 1150, 1164, 1173, 1187, 1192, 1210, 1241, 1271, 1286, 1296, 1370, 1388, 1415, 1441, 1456, 1473, 1487, 1504, 1506, 1526, 1536, 3007, 3014, 3034, 3042, 3082, 3088, 3107, 3112, 3140, 3144, 3207, 3811
Zero-point energy: 477 kJ/mol
Entropy at 298.15 K (vibrations below 60 cm^-1 counted as 60): 415.8 J/(mol K)
Rotational constants (GHz): 2.979, 0.936, 0.787

C[C@@H](c1ccccc1)c1c(F)cccc1N(C)C(F)F, C16H16F3N

36
C16H16F3N
C 2.54 -0.24 -0.17
C 1.46 0.48 0.63
C 0.70 1.55 -0.14
C 0.90 1.79 -1.50
C 0.16 2.77 -2.16
C -0.78 3.52 -1.47
C -0.98 3.30 -0.11
C -0.24 2.32 0.54
C 0.49 -0.49 1.28
C 0.42 -0.59 2.67
F 1.24 0.18 3.41
C -0.44 -1.43 3.34
C -1.30 -2.23 2.60
C -1.28 -2.17 1.21
C -0.39 -1.31 0.56
N -0.35 -1.28 -0.88
C -0.02 -2.56 -1.50
C -1.44 -0.61 -1.46
F -1.18 -0.38 -2.77
F -2.60 -1.35 -1.46
H 3.28 0.47 -0.53
H 3.05 -0.96 0.47
H 2.12 -0.77 -1.01
H 1.96 1.00 1.45
H 1.61 1.19 -2.05
H 0.32 2.93 -3.22
H -1.35 4.28 -1.99
H -1.70 3.89 0.43
H -0.40 2.15 1.60
H -0.43 -1.45 4.42
H -1.99 -2.89 3.10
H -1.95 -2.78 0.62
H 0.09 -2.42 -2.57
H 0.93 -2.90 -1.09
H -0.77 -3.33 -1.32
H -1.64 0.33 -0.96

Frequencies (harmonic, cm-1): 35, 46, 56, 61, 81, 86, 142, 154, 188, 193, 215, 235, 246, 263, 291, 293, 317, 369, 383, 410, 438, 469, 501, 535, 543, 570, 592, 618, 628, 642, 675, 711, 732, 756, 777, 793, 823, 832, 859, 911, 916, 930, 988, 988, 997, 1005, 1006, 1018, 1038, 1053, 1065, 1089, 1100, 1119, 1124, 1158, 1172, 1173, 1181, 1205, 1221, 1233, 1263, 1285, 1296, 1321, 1323, 1349, 1367, 1373, 1378, 1404, 1434, 1466, 1483, 1495, 1499, 1504, 1512, 1519, 1528, 1533, 1628, 1631, 1651, 1655, 3030, 3044, 3070, 3112, 3116, 3140, 3142, 3152, 3164, 3183, 3192, 3196, 3203, 3210, 3211, 3220
Zero-point energy: 757 kJ/mol
Entropy at 298.15 K (vibrations below 60 cm^-1 counted as 60): 568.2 J/(mol K)
Rotational constants (GHz): 0.436, 0.336, 0.249

C=C(C)C/N=C(/C[N+](=O)[O-])OC, C7H12N2O3

24
C7H12N2O3
C -0.20 3.07 2.02
C -0.76 1.93 1.61
C -1.82 1.22 2.39
C -0.38 1.31 0.30
N 0.07 -0.06 0.49
C 0.54 -0.66 -0.52
C 1.02 -2.07 -0.34
N 0.14 -3.08 -1.02
O -0.96 -2.71 -1.40
O 0.59 -4.20 -1.13
O 0.64 -0.06 -1.72
C 1.19 -0.77 -2.83
H 0.57 3.56 1.43
H -0.49 3.54 2.95
H -2.74 1.14 1.80
H -2.05 1.75 3.31
H -1.50 0.21 2.62
H -1.24 1.30 -0.38
H 0.40 1.90 -0.19
H 0.98 -2.31 0.72
H 2.02 -2.25 -0.72
H 0.56 -1.61 -3.11
H 1.21 -0.05 -3.65
H 2.21 -1.10 -2.63

Frequencies (harmonic, cm-1): 12, 23, 48, 60, 90, 114, 145, 184, 206, 222, 290, 330, 353, 391, 425, 455, 543, 592, 594, 670, 720, 769, 859, 861, 916, 927, 951, 965, 998, 1051, 1074, 1078, 1130, 1175, 1199, 1234, 1249, 1298, 1323, 1364, 1376, 1407, 1414, 1452, 1465, 1467, 1486, 1487, 1504, 1512, 1524, 1618, 1711, 1736, 3006, 3033, 3048, 3067, 3100, 3117, 3129, 3133, 3142, 3168, 3183, 3230
Zero-point energy: 511 kJ/mol
Entropy at 298.15 K (vibrations below 60 cm^-1 counted as 60): 488.7 J/(mol K)
Rotational constants (GHz): 1.791, 0.451, 0.395

C=CC/C(F)=N\O, C4H6FNO

13
C4H6FNO
C 1.23 1.89 0.54
C 0.28 0.97 0.56
C 0.50 -0.47 0.17
C -0.32 -0.83 -1.02
F 0.22 -0.50 -2.20
N -1.46 -1.37 -1.09
O -1.95 -1.65 0.20
H 2.24 1.65 0.24
H 1.03 2.91 0.84
H -0.73 1.23 0.86
H 1.54 -0.63 -0.08
H 0.21 -1.13 0.98
H -2.78 -2.08 0.01

Frequencies (harmonic, cm-1): 25, 79, 209, 275, 314, 377, 426, 450, 575, 594, 679, 876, 921, 945, 961, 1018, 1022, 1124, 1226, 1298, 1323, 1354, 1422, 1459, 1474, 1694, 1750, 3071, 3129, 3148, 3169, 3243, 3852
Zero-point energy: 260 kJ/mol
Entropy at 298.15 K (vibrations below 60 cm^-1 counted as 60): 359.3 J/(mol K)
Rotational constants (GHz): 4.204, 1.818, 1.383